## Reaction enthalpies from bond strengths, computed (gas phase, 298.15 K, bond dissociation enthalpies in kJ/mol, ±2 kJ/mol)

C=CC(SC=C[N+](=O)[O-])[N+](=O)[O-] + [H][H] → O=[N+]([O-])C=CS + C=CC[N+](=O)[O-]: ΔH -48.8 kJ/mol
  broken: S-C in C=CC(SC=C[N+](=O)[O-])[N+](=O)[O-] 214.4, H-H in [H][H] 435.4
  formed: S-H in O=[N+]([O-])C=CS 347.5, C-H in C=CC[N+](=O)[O-] 351.1